Vibrations (calculated, isolated molecules, harmonic):

C=C/C=C(\C#N)C(=O)C(C)C, C9H11NO

Harmonic vibrations (cm^-1): 33, 71, 114, 119, 129, 184, 205, 225, 234, 277, 298, 309, 362, 404, 453, 521, 547, 687, 689, 742, 762, 883, 940, 950, 956, 974, 984, 1018, 1029, 1116, 1132, 1172, 1222, 1229, 1323, 1324, 1340, 1394, 1412, 1425, 1458, 1493, 1496, 1511, 1518, 1614, 1665, 1754, 2265, 3040, 3045, 3049, 3121, 3127, 3128, 3134, 3153, 3171, 3180, 3252
Zero-point energy: 4.858 eV
Entropy at 298.15 K (vibrations below 60 cm^-1 counted as 60): 453.0 J/(mol K)
Rotational constants (GHz): 1.906, 0.661, 0.529

CC[C@@H]1N[C@@H](S)C[C@@H]1C/N=C\c1ncc(N(C)C)cc1C(C)(C)C, C19H32N4S

Harmonic vibrations (cm^-1): 6, 19, 22, 34, 40, 50, 65, 88, 108, 117, 128, 153, 155, 170, 184, 195, 216, 217, 222, 233, 240, 252, 270, 276, 307, 320, 329, 346, 357, 369, 379, 387, 404, 408, 437, 451, 490, 505, 511, 527, 549, 586, 604, 629, 642, 651, 689, 712, 744, 791, 813, 838, 848, 864, 883, 890, 906, 910, 917, 927, 942, 948, 952, 962, 964, 987, 1002, 1014, 1040, 1047, 1054, 1057, 1085, 1095, 1099, 1100, 1133, 1146, 1159, 1166, 1184, 1201, 1218, 1232, 1238, 1244, 1244, 1255, 1261, 1280, 1288, 1293, 1302, 1315, 1319, 1324, 1335, 1367, 1371, 1382, 1396, 1400, 1401, 1406, 1414, 1417, 1431, 1444, 1452, 1459, 1478, 1487, 1490, 1493, 1494, 1497, 1499, 1502, 1506, 1509, 1509, 1516, 1516, 1517, 1518, 1530, 1537, 1581, 1638, 1689, 2700, 2916, 2983, 2989, 3028, 3031, 3032, 3033, 3036, 3037, 3058, 3082, 3082, 3087, 3090, 3092, 3095, 3098, 3104, 3106, 3107, 3108, 3110, 3114, 3132, 3137, 3140, 3144, 3145, 3198, 3251, 3539
Zero-point energy: 13.361 eV
Entropy at 298.15 K (vibrations below 60 cm^-1 counted as 60): 724.7 J/(mol K)
Rotational constants (GHz): 0.350, 0.111, 0.099

CC[C@@H]1N[C@@H](S)C[C@H]1C/N=C\c1ncc(N(C)C)cc1C(C)(C)C, C19H32N4S

Harmonic vibrations (cm^-1): 13, 22, 31, 45, 58, 68, 74, 84, 102, 115, 131, 142, 160, 164, 174, 197, 205, 211, 222, 226, 248, 256, 264, 275, 310, 314, 330, 346, 361, 364, 375, 384, 398, 401, 416, 451, 492, 501, 512, 548, 570, 588, 593, 598, 646, 664, 692, 700, 750, 773, 812, 832, 853, 864, 887, 888, 903, 906, 911, 926, 938, 949, 954, 963, 965, 988, 1003, 1016, 1036, 1048, 1054, 1084, 1086, 1091, 1098, 1106, 1129, 1133, 1156, 1158, 1181, 1202, 1211, 1230, 1234, 1241, 1245, 1256, 1269, 1288, 1292, 1305, 1306, 1317, 1318, 1330, 1342, 1372, 1381, 1384, 1393, 1396, 1403, 1405, 1415, 1423, 1435, 1445, 1453, 1461, 1473, 1479, 1489, 1491, 1492, 1494, 1495, 1497, 1502, 1504, 1510, 1515, 1516, 1518, 1518, 1531, 1538, 1580, 1637, 1686, 2705, 2938, 2986, 2992, 3018, 3023, 3029, 3031, 3036, 3047, 3060, 3062, 3068, 3086, 3087, 3092, 3093, 3100, 3103, 3108, 3112, 3113, 3116, 3134, 3137, 3137, 3138, 3140, 3145, 3196, 3254, 3540
Zero-point energy: 13.361 eV
Entropy at 298.15 K (vibrations below 60 cm^-1 counted as 60): 724.8 J/(mol K)
Rotational constants (GHz): 0.305, 0.129, 0.117